Computed conformers (gas phase, atoms numbered as in the SMILES, hydrogens last, from a machine-learned potential, ±0.004 eV)

CC[C@]12CCC[C@@H]1[C@@H](Br)NCC2

conformer	shape	relative energy (eV)
1	C1-C2-C3-C4 -59°	0.000
2	C1-C2-C3-C4 -76°; C2 on C3 axial; C4 on C3 equatorial; C6 on C7 equatorial; Br9 on C8 equatorial	0.071
3	C1-C2-C3-C4 174°	0.102
4	C1-C2-C3-C4 48°; C2 on C3 axial; C4 on C3 equatorial; C6 on C7 equatorial; Br9 on C8 equatorial	0.184

CC(=O)c1cccc(O)n1

conformer	shape	relative energy (eV)
1	C1-C2-C4-C5 180°; C7-C8-O9-H17 -180°	0.000
2	C1-C2-C4-C5 0°; C7-C8-O9-H17 180°	0.185

C(/Oc1ccccc1)=C(/c1ccncc1)C1CC1

conformer	shape	relative energy (eV)
1	C9-C1-O2-C3 -160°; C1-O2-C3-C4 -150°; C1-C9-C10-C11 -166°; C1-C9-C16-C17 -42°	0.000
2	C9-C1-O2-C3 156°; C1-O2-C3-C4 -34°; C1-C9-C10-C11 -166°; C1-C9-C16-C17 -110°	0.004

C(/Oc1ccccc1)=C(\c1ccncc1)C1CC1

conformer	shape	relative energy (eV)
1	C9-C1-O2-C3 -157°; C1-O2-C3-C4 32°; C1-C9-C10-C11 -151°; C1-C9-C16-C17 -128°	0.000
2	C9-C1-O2-C3 -152°; C1-O2-C3-C4 30°; C1-C9-C10-C11 154°; C1-C9-C16-C17 55°	0.001
3	C9-C1-O2-C3 -154°; C1-O2-C3-C4 -154°; C1-C9-C10-C11 -148°; C1-C9-C16-C17 -135°	0.002

NC/N=C/CF

conformer	shape	relative energy (eV)
1	H7-N1-C2-N3 -57°; N1-C2-N3-C4 -125°; N3-C4-C5-F6 -139°	0.000
2	H7-N1-C2-N3 176°; N1-C2-N3-C4 119°; N3-C4-C5-F6 -139°	0.105
3	H7-N1-C2-N3 59°; N1-C2-N3-C4 125°; N3-C4-C5-F6 141°	0.111
4	H7-N1-C2-N3 58°; N1-C2-N3-C4 180°; N3-C4-C5-F6 1°	0.153
5	H7-N1-C2-N3 56°; N1-C2-N3-C4 119°; N3-C4-C5-F6 -2°	0.191

NC/N=C\CF

conformer	shape	relative energy (eV)
1	H7-N1-C2-N3 58°; N1-C2-N3-C4 179°; N3-C4-C5-F6 178°	0.000
2	H7-N1-C2-N3 -56°; N1-C2-N3-C4 -168°; N3-C4-C5-F6 -179°	0.003
3	H7-N1-C2-N3 64°; N1-C2-N3-C4 57°; N3-C4-C5-F6 155°	0.060
4	H7-N1-C2-N3 -56°; N1-C2-N3-C4 -153°; N3-C4-C5-F6 -51°	0.065
5	H7-N1-C2-N3 54°; N1-C2-N3-C4 101°; N3-C4-C5-F6 -55°	0.080